**Conformers (computed, isolated molecules, atoms numbered as in the SMILES, hydrogens last, from a machine-learned potential, ±0.1 kcal/mol)**

CSC[C@@H](C)n1nnc(C(=O)O[C@]2(C)CCCCS2)n1:

conformer  shape                                                                                                                                  relative energy (kcal/mol)
1          C1-S2-C3-C4 -61°; S2-C3-C4-C5 -174°; C3-C4-N6-N7 114°; N8-C9-C10-O11 0°; C9-C10-O12-C13 179°; O12 on C13 equatorial; C14 on C13 axial  0.00
2          C1-S2-C3-C4 -61°; S2-C3-C4-C5 -175°; C3-C4-N6-N7 114°; N8-C9-C10-O11 -179°; C9-C10-O12-C13 178°                                        0.10
3          C1-S2-C3-C4 81°; S2-C3-C4-C5 172°; C3-C4-N6-N7 116°; N8-C9-C10-O11 170°; C9-C10-O12-C13 177°; O12 on C13 equatorial; C14 on C13 axial  0.14
4          C1-S2-C3-C4 74°; S2-C3-C4-C5 70°; C3-C4-N6-N7 108°; N8-C9-C10-O11 174°; C9-C10-O12-C13 178°                                            0.79
5          C1-S2-C3-C4 74°; S2-C3-C4-C5 68°; C3-C4-N6-N7 -69°; N8-C9-C10-O11 -179°; C9-C10-O12-C13 180°; O12 on C13 equatorial; C14 on C13 axial  1.52

COc1ccc([C@@H]2CC[C@@H]2P(C)C)cc1:

conformer  shape                                                     relative energy (kcal/mol)
1          C1-O2-C3-C4 -1°; C5-C6-C7-C8 28°; C9-C10-P11-C12 179°     0.00
2          C1-O2-C3-C4 0°; C5-C6-C7-C8 -154°; C9-C10-P11-C12 179°    0.13
3          C1-O2-C3-C4 0°; C5-C6-C7-C8 8°; C9-C10-P11-C12 65°        1.75
4          C1-O2-C3-C4 -180°; C5-C6-C7-C8 -20°; C9-C10-P11-C12 -41°  2.02
5          C1-O2-C3-C4 179°; C5-C6-C7-C8 163°; C9-C10-P11-C12 61°    2.03

COc1ccc([C@@H]2CC[C@H]2P(C)C)cc1:

conformer  shape                                                     relative energy (kcal/mol)
1          C1-O2-C3-C4 -180°; C5-C6-C7-C8 53°; C9-C10-P11-C12 -179°  0.00
2          C1-O2-C3-C4 0°; C5-C6-C7-C8 52°; C9-C10-P11-C12 -179°     0.16
3          C1-O2-C3-C4 -180°; C5-C6-C7-C8 56°; C9-C10-P11-C12 70°    0.63
4          C1-O2-C3-C4 0°; C5-C6-C7-C8 56°; C9-C10-P11-C12 171°      0.75

NN[C@@H]1CCS[C@@]2(F)OCC[C@@H](C(=O)O)C[C@H]12:

conformer  shape                                                                                                                                                         relative energy (kcal/mol)
1          H18-N1-N2-C3 -92°; N1-N2-C3-C4 -172°; C11-C12-C13-O14 2°; C12-C13-O15-H31 179°; N2 on C3 axial; F8 on C7 axial; O9 on C7 equatorial; C16 on C17 equatorial    0.00
2          H18-N1-N2-C3 -86°; N1-N2-C3-C4 -81°; C11-C12-C13-O14 138°; C12-C13-O15-H31 -177°; N2 on C3 axial; F8 on C7 axial; O9 on C7 equatorial; C16 on C17 equatorial  0.75
3          H18-N1-N2-C3 -148°; N1-N2-C3-C4 -63°; C11-C12-C13-O14 24°; C12-C13-O15-H31 -177°; N2 on C3 axial; F8 on C7 axial; O9 on C7 equatorial; C16 on C17 equatorial  2.55
4          H18-N1-N2-C3 -85°; N1-N2-C3-C4 -66°; C11-C12-C13-O14 104°; C12-C13-O15-H31 178°; N2 on C3 axial; F8 on C7 axial; O9 on C7 equatorial; C16 on C17 equatorial   2.62
5          H18-N1-N2-C3 93°; N1-N2-C3-C4 -63°; C11-C12-C13-O14 -107°; C12-C13-O15-H31 -178°; N2 on C3 axial; F8 on C7 axial; O9 on C7 equatorial; C16 on C17 equatorial  3.07